**Calculated conformers (isolated molecules, atoms numbered as in the SMILES, hydrogens last, ±0.1 kcal/mol)**

FC(F)(F)O[C@H]1C[C@H]2CCC[C@@H]2CN1

| conformer | shape | energy above the lowest (kcal/mol) |
| --- | --- | --- |
| 1 | F1-C2-O5-C6 -64°; C2-O5-C6-C7 136°; O5 on C6 equatorial; C9 on C8 equatorial; C11 on C12 equatorial | 0.00 |
| 2 | F1-C2-O5-C6 -66°; C2-O5-C6-C7 149° | 0.05 |
| 3 | F1-C2-O5-C6 -78°; C2-O5-C6-C7 -83°; O5 on C6 equatorial; C9 on C8 equatorial; C11 on C12 equatorial | 1.69 |
| 4 | F1-C2-O5-C6 -167°; C2-O5-C6-C7 -40°; O5 on C6 equatorial; C9 on C8 equatorial; C11 on C12 equatorial | 1.73 |
| 5 | F1-C2-O5-C6 153°; C2-O5-C6-C7 64° | 2.07 |

FC(F)(F)O[C@H]1C[C@@H]2CCC[C@@H]2CN1

| conformer | shape | energy above the lowest (kcal/mol) |
| --- | --- | --- |
| 1 | F1-C2-O5-C6 -64°; C2-O5-C6-C7 150°; O5 on C6 axial; C9 on C8 equatorial; C11 on C12 axial | 0.00 |
| 2 | F1-C2-O5-C6 161°; C2-O5-C6-C7 67°; O5 on C6 axial; C9 on C8 equatorial; C11 on C12 axial | 1.50 |
| 3 | F1-C2-O5-C6 55°; C2-O5-C6-C7 143°; O5 on C6 equatorial; C9 on C8 axial; C11 on C12 equatorial | 4.26 |
| 4 | F1-C2-O5-C6 62°; C2-O5-C6-C7 112° | 5.35 |

FC(F)(F)O[C@H]1C[C@H]2CCCC[C@@H]2CS1

| conformer | shape | energy above the lowest (kcal/mol) |
| --- | --- | --- |
| 1 | F1-C2-O5-C6 -63°; C2-O5-C6-C7 133° | 0.00 |
| 2 | F1-C2-O5-C6 179°; C2-O5-C6-C7 129° | 2.34 |
| 3 | F1-C2-O5-C6 -85°; C2-O5-C6-C7 -87° | 2.67 |
| 4 | F1-C2-O5-C6 56°; C2-O5-C6-C7 141° | 3.73 |

FC(F)(F)O[C@H]1C[C@@H]2CCCC[C@H]2CS1

| conformer | shape | energy above the lowest (kcal/mol) |
| --- | --- | --- |
| 1 | F1-C2-O5-C6 176°; C2-O5-C6-C7 136°; O5 on C6 axial; C9 on C8 equatorial; C12 on C13 equatorial; C7 on C8 equatorial; C14 on C13 equatorial | 0.00 |
| 2 | F1-C2-O5-C6 -170°; C2-O5-C6-C7 -51°; O5 on C6 axial; C9 on C8 equatorial; C12 on C13 equatorial; C7 on C8 equatorial; C14 on C13 equatorial | 4.85 |
| 3 | F1-C2-O5-C6 57°; C2-O5-C6-C7 136° | 6.47 |
| 4 | F1-C2-O5-C6 168°; C2-O5-C6-C7 78° | 7.63 |
| 5 | F1-C2-O5-C6 -180°; C2-O5-C6-C7 117° | 7.90 |

FC(F)(F)O[C@H]1C[C@@H]2CCCC[C@@H]2CS1

| conformer | shape | energy above the lowest (kcal/mol) |
| --- | --- | --- |
| 1 | F1-C2-O5-C6 180°; C2-O5-C6-C7 125°; O5 on C6 equatorial; C9 on C8 axial; C12 on C13 equatorial; C7 on C8 equatorial; C14 on C13 axial | 0.00 |
| 2 | F1-C2-O5-C6 55°; C2-O5-C6-C7 141° | 1.28 |

FC(F)(F)O[C@H]1C[C@H]2CCCCS[C@H]2N1

| conformer | shape | energy above the lowest (kcal/mol) |
| --- | --- | --- |
| 1 | F1-C2-O5-C6 -56°; C2-O5-C6-C7 100° | 0.00 |
| 2 | F1-C2-O5-C6 52°; C2-O5-C6-C7 158° | 0.25 |
| 3 | F1-C2-O5-C6 -56°; C2-O5-C6-C7 93° | 1.05 |
| 4 | F1-C2-O5-C6 -68°; C2-O5-C6-C7 157° | 3.23 |
| 5 | F1-C2-O5-C6 -74°; C2-O5-C6-C7 -83° | 4.05 |